**Conformers (computed, isolated molecules, atoms numbered as in the SMILES, hydrogens last, from a machine-learned potential, ±0.4 kJ/mol)**

**CN(/C=C/CF)COC(F)(F)F**

conformer: shape, ΔE (kJ/mol)
- 1: C1-N2-C3-C4 7°; C3-C4-C5-F6 -109°; C1-N2-C7-O8 71°; N2-C7-O8-C9 180°; C7-O8-C9-F10 180°, 0.00
- 2: C1-N2-C3-C4 -6°; C3-C4-C5-F6 109°; C1-N2-C7-O8 -67°; N2-C7-O8-C9 -114°; C7-O8-C9-F10 -62°, 0.82
- 3: C1-N2-C3-C4 -10°; C3-C4-C5-F6 -113°; C1-N2-C7-O8 -70°; N2-C7-O8-C9 151°; C7-O8-C9-F10 175°, 1.36
- 4: C1-N2-C3-C4 8°; C3-C4-C5-F6 113°; C1-N2-C7-O8 73°; N2-C7-O8-C9 -123°; C7-O8-C9-F10 60°, 1.67
- 5: C1-N2-C3-C4 -8°; C3-C4-C5-F6 -1°; C1-N2-C7-O8 -69°; N2-C7-O8-C9 -179°; C7-O8-C9-F10 -60°, 5.61

**O=[N+]([O-])[C@H]1CCC=C1CO**

- 1: O1-N2-C4-C5 -87°; C7-C8-C9-O10 129°; C8-C9-O10-H19 -52°, 0.00
- 2: O1-N2-C4-C5 161°; C7-C8-C9-O10 -118°; C8-C9-O10-H19 63°, 1.77
- 3: O1-N2-C4-C5 158°; C7-C8-C9-O10 -3°; C8-C9-O10-H19 173°, 3.00
- 4: O1-N2-C4-C5 -34°; C7-C8-C9-O10 -2°; C8-C9-O10-H19 174°, 6.61